# Computed enthalpies of isomers (isolated molecules, 298.15 K)

## C12H15PS (±0.2 kcal/mol)

isomer: relative enthalpy (kcal/mol)
- CP(C)/C=C/C=C\C=C/c1cccs1: 4.5
- CP(C)/C=C/C=C/C=C\c1cccs1: 2.9
- CP(C)/C=C/C=C\C=C\c1cccs1: 1.5
- CP(C)/C=C/C=C/C=C/c1cccs1: 0.0

## C17H27NO5S (±0.3 kcal/mol)

- COC(=O)[C@H]1CN[C@H]2CC[C@H](C)CS[C@]2([C@H](CC=O)CC(=O)O)C1: 3.7
- COC(=O)[C@H]1CN[C@H]2CC[C@H](C)CS[C@@]2([C@H](CC=O)CC(=O)O)C1: 3.4
- COC(=O)[C@H]1CN[C@@H]2CC[C@H](C)CS[C@]2([C@@H](CC=O)CC(=O)O)C1: 0.2
- COC(=O)[C@H]1CN[C@H]2CC[C@@H](C)CS[C@@]2([C@@H](CC=O)CC(=O)O)C1: 0.0

## C7H9NO3 (±0.2 kcal/mol)

- COC(=O)C/C(O)=C\CC#N: 3.3
- COC(=O)C/C(O)=C/CC#N: 0.0

## C11H18ClNO2S (±0.7 kcal/mol)

- C=C[C@]1([C@H](O)[C@H]2CC[C@@H](Cl)OC2)CNCS1: 19.6
- COC(=O)[C@]1(Cl)CSCC[C@@H]2CCCN[C@H]21: 0.0

## C7H12BF2N4O3PS (±0.3 kcal/mol)

- CSC(F)(F)c1nc(P(C)C)n(B(O)O/C=N/O)n1: 2.2
- CSC(F)(F)c1nc(P(C)C)n(B(O)O/C=N\O)n1: 0.0

## C11H9ClF2O2 (±0.3 kcal/mol)

- O=C(/C=C\c1ccc(Cl)cc1)OCC(F)F: 5.1
- O=C(/C=C/c1ccc(Cl)cc1)OCC(F)F: 0.0

## C14H18O2 (±0.3 kcal/mol)

- C=CO[C@H](/C=C\c1ccc(C)cc1)CCO: 0.6
- C=CO[C@H](/C=C/c1ccc(C)cc1)CCO: 0.0

## C13H18F2N6O (±0.3 kcal/mol)

- O=C(Nc1ncncn1)N(C(F)F)[C@]12CCCC[C@@H]1NCC2: 3.6
- O=C(Nc1ncncn1)N(C(F)F)[C@]12CCCC[C@H]1NCC2: 0.0